Conformers of COC(CBr)(OC)[Si](C)(C)C, calculated (isolated molecules, atoms numbered as in the SMILES, hydrogens last, machine-learned potential, ±0.4 kJ/mol)

conformer,shape,ΔE (kJ/mol)
1,C1-O2-C3-C4 178°; O2-C3-C4-Br5 68°; O2-C3-O6-C7 57°; O2-C3-Si8-C9 -158°,0.00
2,C1-O2-C3-C4 -159°; O2-C3-C4-Br5 177°; O2-C3-O6-C7 -66°; O2-C3-Si8-C9 81°,4.41
3,C1-O2-C3-C4 61°; O2-C3-C4-Br5 -82°; O2-C3-O6-C7 -59°; O2-C3-Si8-C9 -76°,4.91
4,C1-O2-C3-C4 80°; O2-C3-C4-Br5 171°; O2-C3-O6-C7 94°; O2-C3-Si8-C9 -72°,14.84